Conformers, computed (gas phase, atoms numbered as in the SMILES, hydrogens last, from a machine-learned potential, ±0.4 kJ/mol):

**CC(=O)N[C@H](N)C(=O)NCCN**

| conformer | shape | relative energy (kJ/mol) |
| --- | --- | --- |
| 1 | C1-C2-N4-C5 -173°; C2-N4-C5-N6 -68°; N4-C5-N6-H18 65°; N4-C5-C7-O8 -22°; C5-C7-N9-C10 179° | 0.00 |
| 2 | C1-C2-N4-C5 -172°; C2-N4-C5-N6 -70°; N4-C5-N6-H18 -50°; N4-C5-C7-O8 -22°; C5-C7-N9-C10 177° | 2.48 |
| 3 | C1-C2-N4-C5 170°; C2-N4-C5-N6 -156°; N4-C5-N6-H18 113°; N4-C5-C7-O8 121°; C5-C7-N9-C10 -180°; hydrogen bond N6-H···O8 2.08 Å; hydrogen bond N9-H···O3 1.91 Å | 7.13 |
| 4 | C1-C2-N4-C5 172°; C2-N4-C5-N6 -156°; N4-C5-N6-H18 -125°; N4-C5-C7-O8 120°; C5-C7-N9-C10 179°; hydrogen bond N6-H···O8 2.07 Å; hydrogen bond N9-H···O3 1.92 Å | 10.81 |
| 5 | C1-C2-N4-C5 168°; C2-N4-C5-N6 66°; N4-C5-N6-H18 68°; N4-C5-C7-O8 -33°; C5-C7-N9-C10 -177°; hydrogen bond N6-H···O3 2.19 Å | 17.58 |

**CC(=O)N[C@H](N)C(=O)NCCO**

| conformer | shape | relative energy (kJ/mol) |
| --- | --- | --- |
| 1 | C1-C2-N4-C5 -174°; C2-N4-C5-N6 -69°; N4-C5-N6-H18 66°; N4-C5-C7-O8 -23°; C5-C7-N9-C10 178° | 0.00 |
| 2 | C1-C2-N4-C5 178°; C2-N4-C5-N6 -156°; N4-C5-N6-H18 45°; N4-C5-C7-O8 99°; C5-C7-N9-C10 177°; hydrogen bond N9-H···O3 2.05 Å; hydrogen bond O12-H···O8 1.87 Å | 1.43 |
| 3 | C1-C2-N4-C5 -173°; C2-N4-C5-N6 -69°; N4-C5-N6-H18 66°; N4-C5-C7-O8 -23°; C5-C7-N9-C10 177° | 2.26 |
| 4 | C1-C2-N4-C5 -168°; C2-N4-C5-N6 51°; N4-C5-N6-H18 172°; N4-C5-C7-O8 -129°; C5-C7-N9-C10 -179°; hydrogen bond N9-H···O3 1.88 Å; hydrogen bond O12-H···O8 1.86 Å | 12.10 |
| 5 | C1-C2-N4-C5 -179°; C2-N4-C5-N6 -156°; N4-C5-N6-H18 43°; N4-C5-C7-O8 99°; C5-C7-N9-C10 177°; hydrogen bond N9-H···O3 2.14 Å | 13.60 |

**CC(=O)N[C@H](N)C(=O)NCO**

| conformer | shape | relative energy (kJ/mol) |
| --- | --- | --- |
| 1 | C1-C2-N4-C5 -171°; C2-N4-C5-N6 -71°; N4-C5-N6-H17 67°; N4-C5-C7-O8 -19°; C5-C7-N9-C10 -178° | 0.00 |
| 2 | C1-C2-N4-C5 174°; C2-N4-C5-N6 -157°; N4-C5-N6-H17 -119°; N4-C5-C7-O8 113°; C5-C7-N9-C10 175°; hydrogen bond N6-H···O8 2.10 Å; hydrogen bond N9-H···O3 1.91 Å | 3.46 |
| 3 | C1-C2-N4-C5 170°; C2-N4-C5-N6 -156°; N4-C5-N6-H17 -128°; N4-C5-C7-O8 125°; C5-C7-N9-C10 -177°; hydrogen bond N6-H···O8 2.09 Å; hydrogen bond N9-H···O3 1.93 Å | 4.55 |
| 4 | C1-C2-N4-C5 169°; C2-N4-C5-N6 66°; N4-C5-N6-H17 68°; N4-C5-C7-O8 -35°; C5-C7-N9-C10 175°; hydrogen bond N6-H···O3 2.21 Å; hydrogen bond O11-H···O8 2.27 Å | 12.64 |
| 5 | C1-C2-N4-C5 -170°; C2-N4-C5-N6 51°; N4-C5-N6-H17 -69°; N4-C5-C7-O8 -136°; C5-C7-N9-C10 173°; hydrogen bond N9-H···O3 1.91 Å; hydrogen bond O11-H···O8 2.26 Å | 22.62 |

**CC(=O)N[C@H](N)C(=O)NC[S@@](C)=O**

| conformer | shape | relative energy (kJ/mol) |
| --- | --- | --- |
| 1 | C1-C2-N4-C5 -171°; C2-N4-C5-N6 -70°; N4-C5-N6-H19 67°; N4-C5-C7-O8 -23°; C5-C7-N9-C10 -179° | 0.00 |
| 2 | C1-C2-N4-C5 -174°; C2-N4-C5-N6 -69°; N4-C5-N6-H19 -50°; N4-C5-C7-O8 -23°; C5-C7-N9-C10 -180° | 0.08 |
| 3 | C1-C2-N4-C5 171°; C2-N4-C5-N6 -156°; N4-C5-N6-H19 -126°; N4-C5-C7-O8 121°; C5-C7-N9-C10 -180°; hydrogen bond N6-H···O8 2.09 Å; hydrogen bond N9-H···O3 1.86 Å | 10.85 |
| 4 | C1-C2-N4-C5 -170°; C2-N4-C5-N6 -69°; N4-C5-N6-H19 67°; N4-C5-C7-O8 -23°; C5-C7-N9-C10 162° | 12.66 |
| 5 | C1-C2-N4-C5 166°; C2-N4-C5-N6 68°; N4-C5-N6-H19 74°; N4-C5-C7-O8 -40°; C5-C7-N9-C10 -175°; hydrogen bond N6-H···O3 2.21 Å | 17.11 |

**CC(=O)N[C@H](N)C(=O)NC[N+](=O)[O-]**

| conformer | shape | relative energy (kJ/mol) |
| --- | --- | --- |
| 1 | C1-C2-N4-C5 -172°; C2-N4-C5-N6 -71°; N4-C5-N6-H19 66°; N4-C5-C7-O8 -19°; C5-C7-N9-C10 -170° | 0.00 |
| 2 | C1-C2-N4-C5 170°; C2-N4-C5-N6 -155°; N4-C5-N6-H19 -128°; N4-C5-C7-O8 123°; C5-C7-N9-C10 -171°; hydrogen bond N6-H···O8 2.11 Å; hydrogen bond N9-H···O3 1.89 Å | 4.23 |
| 3 | C1-C2-N4-C5 172°; C2-N4-C5-N6 54°; N4-C5-N6-H19 68°; N4-C5-C7-O8 -104°; C5-C7-N9-C10 -163°; hydrogen bond N6-H···O3 2.25 Å; hydrogen bond N9-H···O3 1.90 Å | 15.80 |
| 4 | C1-C2-N4-C5 165°; C2-N4-C5-N6 -166°; N4-C5-N6-H19 -83°; N4-C5-C7-O8 -163°; C5-C7-N9-C10 160° | 25.68 |

**CC(=O)N[C@H](N)C(=O)NC[SiH3]**

| conformer | shape | relative energy (kJ/mol) |
| --- | --- | --- |
| 1 | C1-C2-N4-C5 -172°; C2-N4-C5-N6 -69°; N4-C5-N6-H17 -49°; N4-C5-C7-O8 -23°; C5-C7-N9-C10 177° | 0.00 |
| 2 | C1-C2-N4-C5 172°; C2-N4-C5-N6 -156°; N4-C5-N6-H17 -120°; N4-C5-C7-O8 114°; C5-C7-N9-C10 174°; hydrogen bond N6-H···O8 2.09 Å; hydrogen bond N9-H···O3 1.91 Å | 2.47 |
| 3 | C1-C2-N4-C5 -176°; C2-N4-C5-N6 -158°; N4-C5-N6-H17 45°; N4-C5-C7-O8 95°; C5-C7-N9-C10 167°; hydrogen bond N9-H···O3 2.08 Å | 11.13 |
| 4 | C1-C2-N4-C5 163°; C2-N4-C5-N6 68°; N4-C5-N6-H17 69°; N4-C5-C7-O8 -34°; C5-C7-N9-C10 -177°; hydrogen bond N6-H···O3 2.20 Å | 11.16 |
| 5 | C1-C2-N4-C5 -179°; C2-N4-C5-N6 -157°; N4-C5-N6-H17 44°; N4-C5-C7-O8 99°; C5-C7-N9-C10 173°; hydrogen bond N9-H···O3 2.07 Å | 13.77 |